**Bonds broken and formed (calculated, isolated molecules, 298.15 K, bond dissociation enthalpies in kJ/mol, machine-learned potential, ±2 kJ/mol)**

Clc1cccc(Br)c1 + O (water) → Oc1cc(Cl)cc(Br)c1 + [H][H] (hydrogen)
Broken: C-H in Clc1cccc(Br)c1 473, O-H in O (water) 496
Formed: C-O in Oc1cc(Cl)cc(Br)c1 466, H-H in [H][H] (hydrogen) 435
ΔH = 969 - 901 = 68 kJ/mol